Deprotonation enthalpies of OCc1cccc(CCS)c1, computed (gas phase, 298.15 K, from a machine-learned potential, ±0.5 kcal/mol):

ion formed: atom, deprotonation enthalpy (kcal/mol)
OCc1cccc(CC[S-])c1: S, 346.7
[O-]Cc1cccc(CCS)c1: O, 366.1